# Isomers, computed (isolated molecules, 298.15 K)

## C4H4BrF3O (±0.19 kcal/mol)

isomer: ΔH relative to the lowest isomer listed (kcal/mol)
- C/C(Br)=C/OC(F)(F)F: 0.0
- C/C(Br)=C\OC(F)(F)F: 0.1

## C6H6ClF3OS (±0.5 kcal/mol)

- C=C[C@@H](OC(F)(F)F)S/C=C\Cl: 0.0
- C=C[C@@H](Cl)S/C=C\OC(F)(F)F: 0.8

## C16H24BrF3O2 (±0.3 kcal/mol)

- FC(F)(F)O[C@@]1(Br)CC[C@H]2CCC[C@@]2(C[C@@H]2CCCCO2)C1: 0.0
- FC(F)(F)O[C@@]1(Br)CC[C@@H]2CCC[C@]2(C[C@@H]2CCCCO2)C1: 1.5
- FC(F)(F)O[C@@]1(Br)CC[C@@H]2CCC[C@@]2(C[C@@H]2CCCCO2)C1: 9.5

## C13H19N5OS (±0.9 kcal/mol)

- O=C(N[C@@H]1CCSCN1)[C@@H]1CNCCc2nccnc21: 0.0
- O=C(Nc1cncnn1)[C@@H]1CCNCS[C@H]2CCC[C@@H]21: 22.2
- C=C/C(=N\[C@@H]1C[C@@H](NC(C)=O)CCCN1)c1nncs1: 27.9
- C(=N/c1nnon1)/[C@@]12CCN[C@H]1SC[C@@H]1CCCC[C@H]12: 70.9

## C19H28N2OS (±1 kcal/mol)

- CC(=O)Nc1ccc(CCC[C@@H]2SCC[C@@H]3CCCC[C@@H]32)nc1: 0.0
- C/C=C\[C@@H]1CCC[C@@H](N(C)c2cc(SC)ccc2NC(C)=O)C1: 23.9
- O=C(Cc1ccccc1N[C@@H]1CN[C@@H](S)C1)C1CCCCCC1: 24.7
- CC(=O)c1cc(N(C)[C@@H]2CCC[C@@H]3SCCC[C@@H]3CC2)ccn1: 26.4

## C9H13ClF3NO2 (±0.7 kcal/mol)

- NC(=O)[C@@H]1[C@@H](COC(F)(F)F)CCC[C@H]1Cl: 0.0
- FC(F)(F)O[C@@H]1CCN[C@@H]2C[C@H](Cl)OC[C@@H]21: 29.2